**Bonds broken and formed (calculated, gas phase, 298.15 K, bond dissociation enthalpies in kJ/mol, machine-learned potential, ±2 kJ/mol)**

Nc1ccc(CC(O)CO)cc1 + Br → OCBr + Nc1ccc(CCO)cc1; broken C-C in Nc1ccc(CC(O)CO)cc1 358.7, Br-H in Br 364.7; formed C-Br in OCBr 287.5, C-H in Nc1ccc(CCO)cc1 398.2; ΔH 723.4 - 685.7 = 37.7 kJ/mol